Computed positions (Å) and forces (kcal/mol/Å, ±0.2), distorted molecules. Atoms in the order of the SMILES, hydrogens last

CC=C=CC=O:

Energy above the relaxed shape: 11.8 kcal/mol

atom x y z Fx Fy Fz
C1 0.055 -1.860 -1.046 62.6 36.0 100.6
C2 0.424 -0.376 -1.082 -47.1 2.7 39.0
C3 -0.106 0.547 -0.274 34.2 -72.4 -73.6
C4 -0.628 1.371 0.537 -14.5 60.7 63.4
C5 0.162 1.747 1.780 -18.8 -39.9 2.6
O6 -0.308 2.468 2.624 10.0 9.1 -0.9
H7 -0.338 -2.164 -1.913 -33.6 -26.5 -75.7
H8 -0.611 -2.065 -0.201 1.2 0.3 -7.6
H9 1.019 -2.386 -0.836 -19.4 0.4 -7.7
H10 1.072 -0.103 -1.853 20.5 15.7 -24.2
H11 -1.618 1.861 0.474 16.8 -7.5 -6.7
H12 1.082 1.102 1.976 -11.7 21.5 -9.3

C=C/C=C(/OC(F)(F)F)C(=O)Br:

Energy above the relaxed shape: 9.2 kcal/mol

atom x y z Fx Fy Fz
C1 -2.417 -1.865 0.397 0.7 0.2 0.1
C2 -1.107 -1.581 0.368 0.2 -0.4 0.4
C3 -0.657 -0.206 0.345 -0.4 0.2 -0.1
C4 0.609 0.247 0.306 1.0 10.1 -7.4
O5 0.830 1.617 0.357 6.2 23.7 1.2
C6 0.879 2.350 -0.825 -56.0 -177.4 -28.0
F7 -0.365 2.293 -1.397 15.1 18.1 7.5
F8 1.256 3.484 -0.637 33.9 102.4 17.1
F9 1.656 1.659 -1.715 -0.6 23.4 10.2
C10 1.808 -0.622 0.332 -1.1 -0.6 -1.0
O11 1.814 -1.791 0.117 0.5 0.4 0.4
Br12 3.448 0.290 0.826 0.7 0.1 0.2
H13 -2.766 -2.886 0.415 -0.2 -0.4 0.0
H14 -3.161 -1.080 0.399 -0.2 0.1 0.0
H15 -0.370 -2.368 0.355 -0.4 0.1 0.0
H16 -1.426 0.557 0.373 0.4 -0.1 -0.5

CO/C(CS)=N\CS:

Energy above the relaxed shape: 17.0 kcal/mol

atom x y z Fx Fy Fz
C1 -0.106 -1.438 -1.432 -36.7 -68.1 -39.8
O2 -0.242 -0.908 -0.178 10.1 38.9 23.3
C3 0.510 0.253 0.129 -29.7 -75.2 -37.5
C4 1.199 0.953 -0.947 4.6 -56.8 -37.0
S5 0.076 1.931 -1.872 -21.8 22.9 -10.8
N6 0.546 0.612 1.296 10.3 47.5 58.8
C7 -0.229 -0.026 2.304 -14.8 -39.0 -8.7
S8 -2.014 0.346 2.227 18.5 48.7 73.6
H9 -0.421 -0.801 -2.252 4.3 9.8 1.3
H10 0.865 -1.883 -1.628 8.5 6.1 0.9
H11 -0.824 -2.344 -1.509 23.0 32.9 8.7
H12 1.730 0.229 -1.631 -15.4 19.7 12.9
H13 1.906 1.539 -0.505 45.9 37.6 25.0
H14 -0.331 2.634 -0.788 0.7 -3.4 -9.4
H15 -0.133 -1.142 2.246 0.9 21.6 4.9
H16 0.040 0.329 3.283 6.5 1.6 5.7
H17 -2.315 -0.269 1.205 -15.1 -45.0 -71.7

FC(F)(F)O/C=C/C=C\C=C\c1ccc(Cl)cc1:

Energy above the relaxed shape: 180.9 kcal/mol

atom x y z Fx Fy Fz
F1 3.856 3.529 -4.246 18.7 -63.5 -39.2
C2 3.933 2.142 -4.137 19.3 69.8 192.6
F3 3.947 1.389 -5.130 -4.1 -6.2 -51.4
F4 5.154 1.869 -3.351 -35.3 15.5 -57.3
O5 2.950 1.958 -3.161 10.5 -60.5 -29.2
C6 2.877 0.574 -2.660 362.2 192.1 -353.0
C7 2.081 0.272 -1.949 -457.3 -156.6 428.0
C8 1.897 -1.129 -1.418 -29.7 -73.6 26.1
C9 0.891 -1.708 -0.484 164.1 -53.4 -106.9
C10 0.023 -0.989 0.202 -18.0 124.7 -2.1
C11 -0.787 -1.474 1.075 -110.5 283.3 27.4
C12 -1.933 -0.721 1.886 25.0 57.1 -62.8
C13 -2.288 0.756 1.678 -1.6 -186.7 81.5
C14 -3.240 1.226 2.530 43.1 71.2 -78.6
C15 -3.838 0.476 3.436 -3.1 -119.0 18.8
Cl16 -5.104 1.165 4.188 -61.4 28.3 50.5
C17 -3.611 -0.983 3.585 -30.1 105.9 4.4
C18 -2.701 -1.502 2.737 20.3 44.4 -2.3
H19 3.554 -0.168 -2.958 33.8 -3.6 -29.2
H20 1.316 0.928 -1.374 32.1 -11.3 -38.4
H21 2.563 -1.944 -1.873 -19.2 32.6 14.4
H22 0.998 -2.822 -0.193 -1.5 42.5 -22.6
H23 0.105 0.105 -0.002 -14.8 -17.7 7.6
H24 -0.831 -2.321 1.319 -2.9 -289.4 68.9
H25 -1.660 1.136 1.025 50.2 66.9 -69.4
H26 -3.495 2.256 2.290 -10.8 -0.6 19.8
H27 -4.178 -1.452 4.370 2.1 -10.9 -2.7
H28 -2.359 -2.426 2.931 19.0 -81.2 5.1

C#C[SiH2]CC(N)=O:

Energy above the relaxed shape: 91.6 kcal/mol

atom x y z Fx Fy Fz
C1 -0.122 2.734 0.728 42.5 -103.6 -106.6
C2 0.217 1.966 -0.162 -16.3 -18.4 8.0
Si3 0.381 0.507 -1.353 108.9 223.6 -100.3
C4 -0.395 -0.821 -1.002 -181.9 -211.6 131.8
C5 0.061 -1.632 0.332 -165.2 318.2 29.4
N6 -0.381 -0.928 1.539 49.7 -39.7 68.7
O7 0.656 -2.533 0.383 168.5 -277.2 -4.8
H8 -0.376 3.418 1.345 -34.1 95.5 89.2
H9 1.812 0.377 -1.579 10.5 -5.7 4.8
H10 -0.093 1.016 -2.775 5.1 -6.4 32.1
H11 -0.608 -1.695 -1.601 10.1 8.7 -24.4
H12 -1.521 -0.529 -0.668 53.1 -7.1 -19.4
H13 -0.473 0.082 1.502 1.0 -4.4 -3.9
H14 0.203 -1.259 2.581 -51.8 28.2 -104.5

COC(=O)/C=C\C=N/C(C)C:

Energy above the relaxed shape: 8.5 kcal/mol

atom x y z Fx Fy Fz
C1 -3.990 0.111 3.119 0.3 0.0 0.0
O2 -2.564 0.058 3.007 -0.2 0.1 0.6
C3 -2.102 0.142 1.747 0.2 0.0 -0.2
O4 -2.823 0.250 0.786 -0.3 0.0 -0.3
C5 -0.623 0.087 1.758 0.9 0.0 0.5
C6 0.175 0.062 0.677 -0.6 -0.1 0.2
C7 -0.262 0.039 -0.725 -0.1 0.3 0.4
N8 0.496 0.053 -1.756 0.4 -0.4 -0.4
C9 1.948 0.134 -1.622 0.9 1.7 2.3
C10 2.507 -1.282 -1.571 42.0 70.5 113.9
C11 2.485 0.894 -2.823 0.2 0.0 0.2
H12 -4.363 1.051 2.721 -0.1 0.0 -0.1
H13 -4.201 0.030 4.179 0.0 0.0 0.0
H14 -4.442 -0.711 2.572 -0.1 -0.1 -0.1
H15 -0.179 0.065 2.744 -0.3 0.0 -0.6
H16 1.238 0.019 0.867 0.1 0.1 0.0
H17 -1.329 -0.014 -0.898 0.0 -0.1 0.1
H18 2.244 0.673 -0.717 -0.3 0.4 -0.2
H19 2.156 -1.813 -0.686 1.1 1.6 1.5
H20 2.220 -1.771 -2.344 -44.2 -74.8 -119.3
H21 3.596 -1.261 -1.556 0.4 1.1 1.9
H22 2.056 1.893 -2.869 -0.1 -0.1 -0.1
H23 3.570 0.984 -2.763 -0.1 -0.1 -0.1
H24 2.223 0.369 -3.741 0.0 0.0 -0.3

CC(=O)O[C@@H](CC(=O)O)Cc1ccc(N)cc1:

Energy above the relaxed shape: 15.1 kcal/mol

atom x y z Fx Fy Fz
C1 4.226 0.378 2.200 -31.8 -8.7 6.2
C2 3.130 0.444 1.190 -27.3 -15.9 39.2
O3 3.103 1.075 0.191 10.9 22.3 -37.1
O4 2.045 -0.276 1.614 3.0 5.2 -6.8
C5 0.930 -0.291 0.672 15.7 -27.1 13.4
C6 0.253 -1.617 0.929 -48.6 16.9 5.9
C7 1.095 -2.786 0.583 3.0 -0.3 -18.0
O8 2.049 -2.772 -0.137 22.1 10.4 -11.9
O9 0.634 -3.918 1.069 -34.2 -12.0 31.8
C10 0.030 0.887 0.888 29.6 30.0 -28.2
C11 -1.004 0.974 -0.182 -48.7 -15.2 30.6
C12 -0.732 1.287 -1.472 -2.0 18.7 -62.4
C13 -1.724 1.348 -2.483 13.5 -12.9 29.6
C14 -3.068 1.001 -2.180 74.5 27.2 -44.9
N15 -3.947 0.991 -3.205 -71.3 -26.2 20.9
C16 -3.356 0.674 -0.915 -5.0 -10.8 70.5
C17 -2.356 0.682 0.077 -5.5 -11.0 27.5
H18 5.029 0.960 1.877 29.2 18.4 -8.8
H19 4.485 -0.648 2.315 10.9 -18.8 1.8
H20 3.855 0.702 3.168 -1.1 4.0 -0.4
H21 1.353 -0.316 -0.313 3.1 6.0 -12.3
H22 -0.044 -1.648 1.995 2.5 -4.9 -11.8
H23 -0.733 -1.648 0.328 35.0 -3.3 18.6
H24 1.189 -4.647 0.819 13.3 -6.6 -9.4
H25 0.686 1.788 0.810 -11.4 -13.0 5.2
H26 -0.384 0.855 1.862 -12.8 -0.6 22.1
H27 0.275 1.546 -1.755 6.1 0.5 -2.0
H28 -1.421 1.590 -3.498 -3.7 0.6 3.3
H29 -4.913 1.130 -2.893 12.5 -4.7 -9.6
H30 -3.751 1.542 -3.974 14.1 26.2 -34.8
H31 -4.372 0.439 -0.621 -0.1 -1.4 -0.5
H32 -2.639 0.416 1.133 4.4 7.0 -27.9

O=C(CCCl)OCc1ccco1:

Energy above the relaxed shape: 17.5 kcal/mol

atom x y z Fx Fy Fz
O1 0.351 -0.996 1.315 -0.6 -0.3 0.5
C2 1.120 -0.501 0.531 0.7 0.1 -0.4
C3 2.180 -1.254 -0.226 0.1 0.5 -0.4
C4 2.249 -2.693 0.231 0.2 -0.6 -0.5
Cl5 3.491 -3.570 -0.705 -0.1 0.1 0.1
O6 1.139 0.804 0.217 -0.7 0.2 0.2
C7 0.106 1.595 0.848 1.1 0.6 -1.0
C8 -1.186 1.481 0.138 -13.7 8.8 -18.2
C9 -2.249 0.646 0.268 -7.4 6.4 -12.0
C10 -3.181 1.021 -0.750 9.6 50.8 -45.0
C11 -2.648 2.125 -1.515 69.1 -171.5 219.9
O12 -1.393 2.350 -0.894 -13.3 15.8 -24.8
H13 3.138 -0.753 -0.094 -0.1 -0.1 0.1
H14 1.944 -1.198 -1.290 0.0 0.0 0.3
H15 1.306 -3.206 0.076 0.0 0.1 0.1
H16 2.523 -2.768 1.277 0.0 -0.1 0.3
H17 0.475 2.614 0.801 0.0 0.3 -0.2
H18 -0.003 1.277 1.880 -0.3 -0.2 0.0
H19 -2.336 -0.145 0.992 -1.5 0.1 -1.1
H20 -4.141 0.583 -0.955 -1.5 -3.1 2.3
H21 -2.927 2.661 -2.244 -41.4 91.7 -120.2